Computed reaction enthalpies from bond strengths (gas phase, 298.15 K, bond dissociation enthalpies in kJ/mol, machine-learned potential, ±2 kJ/mol)

CCCC(=O)N(C)CN + chloromethane (CCl) → methane (C) + CC(Cl)CC(=O)N(C)CN; broken H-C in CCCC(=O)N(C)CN 413.8, C-Cl in chloromethane (CCl) 349.7; formed H-C in methane (C) 438.0, C-Cl in CC(Cl)CC(=O)N(C)CN 358.0; ΔH 763.5 - 796.0 = -32.5 kJ/mol

CCCC(=O)N(C)CO + hydrogen fluoride (F) → fluoromethane (CF) + CCC(=O)N(C)CO; broken C-C in CCCC(=O)N(C)CO 378.6, F-H in hydrogen fluoride (F) 570.3; formed C-F in fluoromethane (CF) 461.5, C-H in CCC(=O)N(C)CO 428.9; ΔH 948.9 - 890.4 = 58.5 kJ/mol

CCCC(=O)N(C)CS + hydrogen peroxide (OO) → CN(CS)C(=O)CO + ethanol (CCO); broken C-C in CCCC(=O)N(C)CS 359.4, O-O in hydrogen peroxide (OO) 209.5; formed C-O in CN(CS)C(=O)CO 388.6, C-O in ethanol (CCO) 392.7; ΔH 568.9 - 781.3 = -212.4 kJ/mol

CCCC(=O)N(C)CS(C)(=O)=O + hydrogen sulfide (S) → methanethiol (CS) + CCCC(=O)NCS(C)(=O)=O; broken C-N in CCCC(=O)N(C)CS(C)(=O)=O 380.0, S-H in hydrogen sulfide (S) 380.5; formed C-S in methanethiol (CS) 311.1, N-H in CCCC(=O)NCS(C)(=O)=O 458.1; ΔH 760.5 - 769.2 = -8.7 kJ/mol

CCCC(=O)N(C)Cc1ccccc1 + ammonia (N) → aminomethylbenzene (NCc1ccccc1) + CCCC(=O)NC; broken C-N in CCCC(=O)N(C)Cc1ccccc1 326.1, N-H in ammonia (N) 448.6; formed C-N in aminomethylbenzene (NCc1ccccc1) 305.6, N-H in CCCC(=O)NC 448.9; ΔH 774.7 - 754.5 = 20.2 kJ/mol